Vibrations (computed, isolated molecules, harmonic):

CO[C@H]1C[C@H](N)[C@H]2C[C@H](/C=N/O)CCC[C@H]21, C12H22N2O2

Frequencies (harmonic, cm-1): 17, 43, 76, 91, 135, 138, 178, 195, 206, 230, 241, 258, 285, 289, 318, 345, 374, 393, 396, 437, 442, 473, 501, 535, 555, 620, 658, 718, 773, 829, 837, 865, 875, 886, 914, 932, 959, 966, 985, 1001, 1005, 1024, 1050, 1065, 1071, 1113, 1124, 1128, 1154, 1164, 1174, 1185, 1190, 1201, 1213, 1227, 1235, 1256, 1277, 1282, 1292, 1315, 1326, 1333, 1342, 1354, 1358, 1362, 1380, 1387, 1393, 1397, 1402, 1406, 1427, 1452, 1478, 1486, 1487, 1488, 1500, 1504, 1507, 1517, 1657, 1700, 2994, 2998, 3005, 3019, 3020, 3021, 3026, 3029, 3032, 3053, 3056, 3056, 3064, 3068, 3076, 3091, 3099, 3112, 3135, 3490, 3582, 3846
Zero-point energy: 892.6 kJ/mol
Entropy at 298.15 K (vibrations below 60 cm^-1 counted as 60): 527.4 J/(mol K)
Rotational constants (GHz): 0.853, 0.327, 0.266

CO[C@H]1C[C@H](N)[C@H]2C[C@H](/C=N/O)CCC[C@@H]21, C12H22N2O2

Frequencies (harmonic, cm-1): 25, 46, 64, 92, 112, 124, 166, 178, 198, 218, 228, 247, 284, 293, 310, 346, 368, 388, 400, 427, 450, 473, 501, 507, 551, 587, 635, 659, 798, 831, 842, 891, 897, 906, 918, 948, 963, 971, 982, 1004, 1029, 1034, 1059, 1096, 1098, 1110, 1118, 1139, 1159, 1163, 1169, 1182, 1187, 1201, 1210, 1216, 1248, 1258, 1280, 1285, 1293, 1295, 1326, 1332, 1340, 1348, 1362, 1368, 1377, 1386, 1396, 1400, 1414, 1417, 1426, 1440, 1479, 1483, 1486, 1491, 1499, 1500, 1505, 1518, 1659, 1701, 2972, 2985, 2995, 3000, 3003, 3011, 3020, 3022, 3024, 3035, 3043, 3052, 3064, 3069, 3074, 3078, 3100, 3110, 3137, 3481, 3565, 3845
Zero-point energy: 891.2 kJ/mol
Entropy at 298.15 K (vibrations below 60 cm^-1 counted as 60): 534.9 J/(mol K)
Rotational constants (GHz): 0.839, 0.328, 0.255

CO[C@H]1C[C@H](N)[C@H]2C[C@@H](/C=N\O)CCC[C@@H]21, C12H22N2O2

Frequencies (harmonic, cm-1): 40, 47, 78, 100, 110, 130, 160, 181, 210, 232, 240, 248, 272, 278, 341, 359, 367, 397, 426, 446, 452, 476, 518, 558, 574, 583, 702, 723, 772, 831, 842, 858, 868, 892, 911, 928, 931, 940, 988, 1029, 1043, 1046, 1052, 1074, 1089, 1102, 1131, 1133, 1143, 1155, 1168, 1182, 1187, 1189, 1213, 1225, 1239, 1257, 1286, 1290, 1302, 1316, 1324, 1327, 1336, 1339, 1350, 1364, 1375, 1380, 1384, 1393, 1398, 1400, 1414, 1435, 1478, 1481, 1489, 1492, 1500, 1501, 1507, 1517, 1657, 1704, 2974, 2990, 2994, 3000, 3011, 3021, 3027, 3032, 3035, 3045, 3045, 3047, 3054, 3068, 3078, 3090, 3112, 3138, 3158, 3490, 3581, 3845
Zero-point energy: 892.7 kJ/mol
Entropy at 298.15 K (vibrations below 60 cm^-1 counted as 60): 529.2 J/(mol K)
Rotational constants (GHz): 0.860, 0.300, 0.259

CO[C@H]1C[C@H](N)SC[C@H](F)C[C@@H]1F, C8H15F2NOS

Frequencies (harmonic, cm-1): 43, 89, 100, 126, 157, 188, 208, 228, 234, 274, 291, 310, 343, 351, 378, 400, 419, 431, 464, 488, 580, 620, 701, 786, 826, 855, 875, 904, 913, 981, 1004, 1025, 1058, 1061, 1096, 1114, 1137, 1155, 1164, 1179, 1189, 1210, 1237, 1250, 1259, 1276, 1305, 1319, 1332, 1360, 1372, 1376, 1408, 1413, 1417, 1430, 1470, 1484, 1486, 1504, 1509, 1518, 1666, 2974, 3020, 3050, 3056, 3059, 3065, 3094, 3096, 3106, 3107, 3115, 3120, 3142, 3495, 3586
Zero-point energy: 618.7 kJ/mol
Entropy at 298.15 K (vibrations below 60 cm^-1 counted as 60): 478.6 J/(mol K)
Rotational constants (GHz): 0.782, 0.623, 0.404

CO[C@H]1C[C@H](/N=C/[C@H]2CCC[C@H]3SCS[C@]23C)CO1, C14H23NO2S2

Frequencies (harmonic, cm-1): 12, 18, 37, 66, 75, 89, 96, 129, 134, 156, 200, 210, 222, 234, 263, 291, 304, 318, 336, 345, 377, 384, 419, 432, 448, 483, 516, 560, 577, 622, 674, 706, 742, 756, 789, 792, 826, 862, 875, 884, 887, 898, 910, 951, 954, 963, 978, 995, 1006, 1018, 1045, 1080, 1093, 1104, 1104, 1109, 1118, 1137, 1147, 1154, 1165, 1183, 1187, 1195, 1205, 1218, 1223, 1236, 1260, 1276, 1299, 1308, 1325, 1330, 1333, 1343, 1353, 1363, 1375, 1381, 1394, 1394, 1397, 1417, 1425, 1478, 1478, 1484, 1485, 1488, 1496, 1498, 1511, 1515, 1520, 1523, 1716, 2996, 3007, 3013, 3014, 3025, 3036, 3049, 3051, 3053, 3053, 3063, 3072, 3081, 3084, 3089, 3097, 3106, 3116, 3130, 3134, 3134, 3146, 3149
Zero-point energy: 947.3 kJ/mol
Entropy at 298.15 K (vibrations below 60 cm^-1 counted as 60): 600.1 J/(mol K)
Rotational constants (GHz): 0.746, 0.129, 0.118

CO[C@H]1C[C@H](/N=C\c2cccc3nccnc23)S1, C13H13N3OS

Frequencies (harmonic, cm-1): 20, 47, 49, 73, 110, 137, 166, 186, 193, 217, 245, 270, 322, 383, 429, 433, 448, 472, 474, 519, 534, 564, 584, 594, 647, 654, 695, 743, 782, 808, 834, 859, 862, 885, 901, 919, 944, 955, 991, 999, 1024, 1027, 1050, 1069, 1086, 1087, 1133, 1164, 1167, 1185, 1209, 1223, 1235, 1248, 1254, 1282, 1292, 1321, 1342, 1374, 1389, 1395, 1425, 1441, 1474, 1478, 1499, 1507, 1517, 1528, 1607, 1623, 1648, 1702, 3003, 3048, 3066, 3072, 3075, 3139, 3142, 3149, 3166, 3182, 3188, 3200, 3214
Zero-point energy: 637.6 kJ/mol
Entropy at 298.15 K (vibrations below 60 cm^-1 counted as 60): 523.0 J/(mol K)
Rotational constants (GHz): 0.772, 0.227, 0.213